Computed geometry and vibrations (gas phase, Å, at the energy minimum)

**N#Cc1nc(C(=O)O)c[nH]1, C5H3N3O2**

13
C5H3N3O2
C 1.183 0.570 0.241
O -0.394 2.278 2.098
H 1.973 1.192 0.615
H 2.248 -0.683 -1.102
N -0.788 -0.434 -0.208
C 0.165 -0.996 -0.916
C 0.009 -2.072 -1.836
N 1.377 -0.418 -0.676
C -0.160 0.543 0.517
C -0.910 1.411 1.449
O -2.221 1.144 1.507
N -0.075 -2.944 -2.592
H -2.406 0.410 0.903

Vibrational wavenumbers, cm⁻¹: 84, 117, 127, 218, 229, 387, 468, 487, 568, 598, 630, 639, 649, 711, 747, 778, 844, 991, 1018, 1116, 1171, 1262, 1308, 1376, 1402, 1458, 1540, 1602, 1839, 2295, 3298, 3652, 3712
Zero-point energy: 223 kJ/mol
Entropy at 298.15 K (vibrations below 60 cm^-1 counted as 60): 376.0 J/(mol K)
Rotational constants (GHz): 3.878, 0.791, 0.657

**C[C@H](O)[C@@H](O)c1ccc(C#N)cc1, C10H11NO2**

24
C10H11NO2
C 2.072 -0.887 -1.116
O -2.144 1.322 -0.757
H 2.605 2.279 -0.009
H -1.792 -1.455 2.725
H -0.323 -1.376 1.742
H -1.766 -2.209 1.131
C 0.682 1.334 -0.169
H 0.155 -1.823 -1.277
H 2.620 -1.741 -1.486
C 0.690 -0.926 -0.997
C 2.760 0.273 -0.756
C -1.510 0.112 -0.349
C -1.411 -1.357 1.711
O -3.330 -0.086 1.203
H -1.516 0.788 1.667
C -0.015 0.177 -0.521
H -1.911 -0.734 -0.915
C -1.919 -0.068 1.111
H -3.649 0.675 0.709
C 4.189 0.323 -0.876
N 5.342 0.366 -0.971
C 2.062 1.386 -0.283
H -2.025 1.430 -1.702
H 0.133 2.196 0.185

Vibrational wavenumbers, cm⁻¹: 50, 54, 76, 135, 140, 220, 224, 252, 293, 300, 331, 374, 408, 444, 457, 495, 506, 544, 564, 580, 654, 746, 758, 845, 859, 867, 894, 950, 979, 996, 1039, 1062, 1091, 1102, 1130, 1164, 1196, 1218, 1231, 1249, 1296, 1304, 1328, 1351, 1383, 1398, 1413, 1443, 1447, 1496, 1508, 1546, 1613, 1660, 2282, 2991, 3025, 3048, 3129, 3143, 3182, 3197, 3210, 3212, 3812, 3846
Zero-point energy: 507 kJ/mol
Entropy at 298.15 K (vibrations below 60 cm^-1 counted as 60): 460.9 J/(mol K)
Rotational constants (GHz): 2.148, 0.381, 0.360

**O[C@H](NC1CCCCC1)[C@@H]1CC[C@H](F)C1, C12H22FNO**

37
C12H22FNO
H 2.622 -0.198 -0.697
C -0.370 -1.861 -1.149
H 1.127 2.054 -1.391
N -0.006 0.427 -0.427
H 1.987 -4.248 -2.009
H 2.741 -2.651 -0.270
H 1.429 0.937 1.007
H -0.833 0.372 2.160
H -3.606 2.753 1.018
H -2.922 1.237 3.072
C 0.595 -0.903 -0.464
C 0.217 -3.265 -1.253
H 0.360 3.070 1.610
F -2.920 0.934 0.529
H -0.981 0.361 -0.164
O 1.418 2.290 -0.506
C -0.823 1.435 2.409
C -0.244 2.246 1.231
C 0.689 1.419 0.355
C 1.564 -3.244 -1.967
H 3.481 -2.253 -1.810
H -0.236 1.552 3.318
C -1.470 2.819 0.478
C 2.529 -2.284 -1.279
H -1.453 2.612 -0.591
H -1.526 3.900 0.600
C 1.932 -0.883 -1.193
H 1.763 -0.490 -2.200
H 1.415 -2.917 -3.001
C -2.685 2.186 1.133
H 0.777 -1.275 0.559
H 0.350 -3.678 -0.248
H -0.480 -3.921 -1.774
H -0.582 -1.472 -2.149
H -1.317 -1.881 -0.603
C -2.260 1.935 2.564
H -2.282 2.885 3.101

Vibrational wavenumbers, cm⁻¹: 28, 46, 60, 94, 112, 150, 187, 200, 216, 235, 276, 306, 358, 372, 390, 422, 430, 449, 466, 520, 563, 616, 667, 736, 760, 800, 804, 822, 851, 864, 872, 904, 910, 932, 941, 961, 982, 1004, 1016, 1025, 1054, 1058, 1070, 1083, 1092, 1109, 1118, 1138, 1170, 1177, 1198, 1212, 1224, 1246, 1271, 1290, 1291, 1296, 1298, 1310, 1331, 1340, 1345, 1347, 1358, 1362, 1374, 1382, 1387, 1387, 1388, 1401, 1410, 1431, 1478, 1487, 1488, 1492, 1493, 1498, 1508, 1512, 1544, 2916, 2978, 3016, 3018, 3021, 3022, 3025, 3047, 3052, 3066, 3068, 3076, 3078, 3079, 3081, 3084, 3108, 3112, 3120, 3124, 3539, 3830
Zero-point energy: 881 kJ/mol
Entropy at 298.15 K (vibrations below 60 cm^-1 counted as 60): 505.3 J/(mol K)
Rotational constants (GHz): 1.100, 0.324, 0.281

**C=CO[C@H](/C=C/C=O)c1ccc(F)cc1, C12H11FO2**

26
C12H11FO2
H 2.629 1.263 -1.433
C -1.984 2.294 -0.538
H -2.382 -2.082 2.547
H -0.058 -1.021 -1.692
C -1.866 -1.835 1.632
O 0.239 1.504 -1.084
C -0.564 -1.253 -0.765
C 4.166 0.371 -0.145
C -1.127 -0.664 1.497
H -0.875 2.637 -2.304
C 1.810 0.551 0.389
C -1.305 -2.422 -0.653
O 5.122 0.538 -0.868
H 2.032 0.060 1.331
H -1.068 0.026 2.330
H -1.393 -3.120 -1.471
C 2.798 0.781 -0.481
H 4.281 -0.116 0.841
F -2.657 -3.818 0.662
C 0.366 0.888 0.183
H 0.057 1.596 0.962
C -0.919 2.174 -1.329
H -2.814 2.884 -0.892
H -2.072 1.820 0.426
C -1.940 -2.689 0.548
C -0.477 -0.366 0.305

Vibrational wavenumbers, cm⁻¹: 28, 35, 60, 102, 112, 143, 153, 168, 222, 246, 293, 301, 333, 404, 421, 429, 523, 543, 576, 612, 646, 676, 708, 740, 765, 832, 835, 841, 852, 887, 957, 973, 981, 988, 996, 1006, 1021, 1034, 1106, 1116, 1149, 1175, 1214, 1235, 1256, 1268, 1288, 1318, 1322, 1345, 1360, 1375, 1419, 1448, 1450, 1551, 1647, 1658, 1679, 1696, 1753, 2919, 3002, 3149, 3171, 3182, 3195, 3212, 3215, 3217, 3218, 3277
Zero-point energy: 527 kJ/mol
Entropy at 298.15 K (vibrations below 60 cm^-1 counted as 60): 497.2 J/(mol K)
Rotational constants (GHz): 0.834, 0.332, 0.267

**C=CO[C@H](/C=C\C=O)c1ccc(F)cc1, C12H11FO2**

26
C12H11FO2
H -0.580 3.450 2.015
C 0.575 -2.680 1.308
H -1.025 -3.889 2.160
C 0.735 1.011 -2.661
H -1.932 -0.584 -0.357
F -0.818 0.964 -4.420
H 2.167 -1.440 0.762
H 1.214 -3.553 1.325
C -0.526 0.699 -3.136
H -0.496 -0.181 1.544
H -1.161 1.900 1.188
H 2.003 0.983 -0.934
C 0.865 1.979 1.835
C -0.829 -2.912 1.688
C 0.071 0.164 -0.497
C -0.368 2.452 1.666
C -1.499 0.130 -2.335
H 1.647 2.567 2.295
C 0.412 -0.167 0.942
H 1.460 1.462 -3.322
C -1.191 -0.136 -1.005
C 1.111 -1.491 1.002
C 1.029 0.735 -1.331
O 1.349 0.755 1.494
O -1.741 -2.129 1.521
H -2.472 -0.090 -2.747

Vibrational wavenumbers, cm⁻¹: 32, 55, 62, 93, 109, 140, 154, 181, 194, 254, 313, 356, 390, 410, 422, 432, 455, 538, 563, 625, 645, 706, 712, 737, 790, 829, 836, 843, 855, 885, 939, 966, 975, 987, 988, 1010, 1022, 1034, 1037, 1104, 1114, 1176, 1211, 1229, 1254, 1265, 1295, 1322, 1325, 1358, 1365, 1425, 1445, 1449, 1450, 1549, 1645, 1656, 1670, 1681, 1748, 2954, 3094, 3161, 3180, 3184, 3195, 3200, 3208, 3216, 3217, 3275
Zero-point energy: 528 kJ/mol
Entropy at 298.15 K (vibrations below 60 cm^-1 counted as 60): 494.3 J/(mol K)
Rotational constants (GHz): 0.799, 0.424, 0.338